Bonds broken and formed, computed (gas phase, 298.15 K, bond dissociation enthalpies in kcal/mol, ±0.6 kcal/mol)

COC(=O)c1cc(C(C)C)cc(C(C)C)n1 + water, O → COC(=O)O + CC(C)c1ccnc(C(C)C)c1
Broken: C-C in COC(=O)c1cc(C(C)C)cc(C(C)C)n1 100.3, O-H in water, O 118.6
Formed: C-O in COC(=O)O 111.9, C-H in CC(C)c1ccnc(C(C)C)c1 106.6
ΔH = 218.9 - 218.5 = 0.4 kcal/mol